# Calculated vibrations (gas phase, harmonic)

## COB(O)/C(=C\[Si](C)(C)CBr)c1nnn(/C(=N\O)SC)n1, C9H17BBrN5O3SSi

Frequencies (harmonic, cm-1): 9, 18, 27, 34, 45, 59, 63, 66, 79, 87, 97, 103, 122, 128, 140, 152, 166, 169, 178, 183, 214, 216, 233, 244, 273, 291, 298, 326, 330, 366, 389, 428, 434, 477, 532, 582, 609, 648, 654, 663, 688, 695, 704, 713, 730, 745, 756, 762, 776, 804, 826, 842, 869, 905, 922, 982, 989, 1000, 1020, 1047, 1073, 1075, 1129, 1152, 1158, 1190, 1217, 1226, 1252, 1282, 1290, 1293, 1360, 1367, 1385, 1387, 1411, 1423, 1436, 1458, 1461, 1469, 1476, 1477, 1489, 1508, 1509, 1517, 1521, 1611, 1655, 3027, 3036, 3048, 3057, 3080, 3093, 3106, 3113, 3120, 3128, 3144, 3149, 3153, 3162, 3180, 3658, 3831
Zero-point energy: 737.2 kJ/mol
Entropy at 298.15 K (vibrations below 60 cm^-1 counted as 60): 742.0 J/(mol K)
Rotational constants (GHz): 0.405, 0.083, 0.076

## COB(O)[C@@H](C(=O)c1ncc(Cl)nn1)c1ccncn1, C10H9BClN5O3

Frequencies (harmonic, cm-1): 15, 23, 40, 57, 61, 77, 87, 110, 136, 161, 164, 214, 256, 270, 282, 328, 331, 338, 376, 388, 406, 465, 487, 531, 554, 591, 642, 661, 695, 701, 756, 796, 810, 831, 863, 872, 884, 907, 963, 984, 1018, 1023, 1025, 1047, 1064, 1092, 1112, 1138, 1160, 1185, 1191, 1195, 1210, 1229, 1256, 1282, 1318, 1335, 1339, 1371, 1422, 1425, 1441, 1506, 1509, 1509, 1528, 1546, 1579, 1595, 1633, 1770, 3024, 3054, 3133, 3155, 3183, 3191, 3193, 3249, 3513
Zero-point energy: 531.5 kJ/mol
Entropy at 298.15 K (vibrations below 60 cm^-1 counted as 60): 582.1 J/(mol K)
Rotational constants (GHz): 0.642, 0.160, 0.143